Computed effects of one substituent (gas phase, 298.15 K, machine-learned potential, ±0.02 eV)

Bond dissociation enthalpy

substituent,molecule,product,bond dissociation enthalpy (eV)
2-thienyl,C=CCCC(Br)c1cccs1,C=CCC[C](Br)c1cccs1 + [H],3.678
4-aminophenyl,C=CCCC(Br)c1ccc(N)cc1,C=CCC[C](Br)c1ccc(N)cc1 + [H],3.813
acetamido,C=CCCC(Br)NC(C)=O,C=CCC[C](Br)NC(C)=O + [H],4.188
methyl,C=CCCC(C)Br,C=CCC[C](C)Br + [H],4.246
dimethylamino,C=CCCC(Br)N(C)C,C=CCC[C](Br)N(C)C + [H],4.248
fluoro,C=CCCC(F)Br,C=CCC[C](F)Br + [H],4.287
H,C=CCCCBr,C=CCC[CH]Br + [H],4.304

substituent,molecule,product,bond dissociation enthalpy (eV)
propynyl,CC#CCC(C)OC(=O)CCOC,[CH2]C#CC + C[CH]OC(=O)CCOC,3.376
phenyl,COCCC(=O)OC(C)Cc1ccccc1,C[CH]OC(=O)CCOC + [CH2]c1ccccc1,3.390
methoxycarbonyl,COCCC(=O)OC(C)CC(=O)OC,C[CH]OC(=O)CCOC + [CH2]C(=O)OC,3.707
H,COCCC(=O)OC(C)C,C[CH]OC(=O)CCOC + [CH3],3.900
chloromethyl,COCCC(=O)OC(C)CCCl,C[CH]OC(=O)CCOC + [CH2]CCl,3.915
2-hydroxyethyl,COCCC(=O)OC(C)CCCO,C[CH]OC(=O)CCOC + [CH2]CCO,3.942
difluoromethyl,COCCC(=O)OC(C)CC(F)F,C[CH]OC(=O)CCOC + [CH2]C(F)F,3.975
methylsulfonyl,COCCC(=O)OC(C)CS(C)(=O)=O,C[CH]OC(=O)CCOC + [CH2]S(C)(=O)=O,4.046

Loss of hydrogen from the alcohol

substituent,molecule,product,reaction enthalpy (eV)
amino,NC(O)CC(=O)O,NC(=O)CC(=O)O + [H][H],0.143
hydroxy,O=C(O)CC(O)O,O=C(O)CC(=O)O + [H][H],0.271
2-furyl,O=C(O)CC(O)c1ccco1,O=C(O)CC(=O)c1ccco1 + [H][H],0.671
chloro,O=C(O)CC(O)Cl,O=C(O)CC(=O)Cl + [H][H],0.711
propynyl,CC#CC(O)CC(=O)O,CC#CC(=O)CC(=O)O + [H][H],0.758
4-pyridyl,O=C(O)CC(O)c1ccncc1,O=C(O)CC(=O)c1ccncc1 + [H][H],0.811
chloromethyl,O=C(O)CC(O)CCl,O=C(O)CC(=O)CCl + [H][H],0.843
propargyl,C#CCC(O)CC(=O)O,C#CCC(=O)CC(=O)O + [H][H],0.852
ethynyl,C#CC(O)CC(=O)O,C#CC(=O)CC(=O)O + [H][H],0.855
H,O=C(O)CCO,O=CCC(=O)O + [H][H],0.933